## Calculated bond lengths and angles (isolated molecules, atoms numbered as in the SMILES, hydrogens last)

### FC(F)[C@@H]1[C@@H]2CNC[C@@H](C(F)(F)F)[C@@H]2CCN[C@H]1C(F)F

bond: length (Å)
F1-C2: 1.361
C2-F3: 1.363
C2-C4: 1.518
C4-C5: 1.544
C5-C6: 1.535
C6-N7: 1.467
N7-C8: 1.453
C8-C9: 1.534
C9-C10: 1.506
C10-F11: 1.345
C10-F12: 1.340
C10-F13: 1.340
C9-C14: 1.549
C14-C15: 1.526
C15-C16: 1.519
C16-N17: 1.464
N17-C18: 1.451
C18-C19: 1.528
C19-F20: 1.362
C19-F21: 1.364
C18-C4: 1.538
C14-C5: 1.537

angle: value (degrees)
F1-C2-F3: 106.4
F1-C2-C4: 111.3
F3-C2-C4: 111.8
C2-C4-C5: 108.3
C2-C4-C18: 111.8
C5-C4-C18: 115.8
C4-C5-C6: 115.0
C4-C5-C14: 113.2
C6-C5-C14: 112.2
C5-C6-N7: 109.2
C6-N7-C8: 112.4
N7-C8-C9: 107.2
C8-C9-C10: 110.9
C8-C9-C14: 111.7

### FC(F)[C@@H]1[C@H]2CNC[C@@H](C(F)(F)F)[C@@H]2CCN[C@@H]1C(F)F

bond: length (Å)
F1-C2: 1.368
C2-F3: 1.363
C2-C4: 1.516
C4-C5: 1.554
C5-C6: 1.532
C6-N7: 1.448
N7-C8: 1.448
C8-C9: 1.539
C9-C10: 1.522
C10-F11: 1.341
C10-F12: 1.341
C10-F13: 1.341
C9-C14: 1.545
C14-C15: 1.537
C15-C16: 1.526
C16-N17: 1.454
N17-C18: 1.448
C18-C19: 1.519
C19-F20: 1.364
C19-F21: 1.360
C18-C4: 1.543
C14-C5: 1.540

angle: value (degrees)
F1-C2-F3: 106.1
F1-C2-C4: 111.5
F3-C2-C4: 109.1
C2-C4-C5: 110.3
C2-C4-C18: 113.8
C5-C4-C18: 116.2
C4-C5-C6: 107.6
C4-C5-C14: 116.9
C6-C5-C14: 110.9
C5-C6-N7: 114.7
C6-N7-C8: 111.8
N7-C8-C9: 113.7
C8-C9-C10: 108.9
C8-C9-C14: 111.1